## Bond dissociation enthalpy by substituent (calculated, gas phase, 298.15 K, ±1.9 kJ/mol)

substituent,molecule,product,bond dissociation enthalpy (kJ/mol)
chloromethyl,C=CNC(C=C)CCl,C=C[NH] + C=C[CH]CCl,246
isopropyl,C=CNC(C=C)C(C)C,C=C[NH] + C=C[CH]C(C)C,240
vinyl,C=CNC(C=C)C=C,C=C[NH] + C=C[CH]C=C,196
methylsulfonyl,C=CNC(C=C)S(C)(=O)=O,C=C[NH] + C=C[CH]S(C)(=O)=O,247
acetyl,C=CNC(C=C)C(C)=O,C=C[NH] + C=C[CH]C(C)=O,227